**Reaction enthalpies from bond strengths (calculated, isolated molecules, 298.15 K, bond dissociation enthalpies in kcal/mol, ±0.5 kcal/mol)**

NCC(O)CC=O + S → O=CCS + NCCO
Broken: C-C in NCC(O)CC=O 79.6, S-H in S 90.9
Formed: C-S in O=CCS 67.1, C-H in NCCO 93.8
ΔH = 170.5 - 160.9 = 9.6 kcal/mol

NCCCc1ccco1 + OO → NCCCO + Oc1ccco1
Broken: C-C in NCCCc1ccco1 112.5, O-O in OO 50.1
Formed: C-O in NCCCO 97.0, C-O in Oc1ccco1 118.0
ΔH = 162.6 - 215.0 = -52.4 kcal/mol

C#CC(C)CO + S → OCS + C#CCC
Broken: C-C in C#CC(C)CO 75.9, S-H in S 90.9
Formed: C-S in OCS 72.8, C-H in C#CCC 88.7
ΔH = 166.8 - 161.5 = 5.3 kcal/mol